Heats of reaction (calculated, gas phase, 298.15 K, ±3 kJ/mol)

{"reaction": "CC(C)COc1cccc(Br)c1 + methane, C -> isobutane, CC(C)C + COc1cccc(Br)c1", "heat_of_reaction_kj_per_mol": 25, "delta_g_kj_per_mol": 19}
{"reaction": "CC(C)COc1cccc(Br)c1 + chlorine, ClCl -> CC(C)COc1ccc(Cl)c(Br)c1 + hydrogen chloride, Cl", "heat_of_reaction_kj_per_mol": -113, "delta_g_kj_per_mol": -110}
{"reaction": "CC(C)COc1cccc(Br)c1 + nitric acid, O[N+](=O)[O-] -> CC(C)COc1ccc([N+](=O)[O-])c(Br)c1 + water, O", "heat_of_reaction_kj_per_mol": -100, "delta_g_kj_per_mol": -94}
{"reaction": "CC(C)COc1cccc(Br)c1 + methane, C -> ethane, CC + CCCOc1cccc(Br)c1", "heat_of_reaction_kj_per_mol": 19, "delta_g_kj_per_mol": 14}
{"reaction": "CC(C)COc1cccc(Br)c1 + nitric acid, O[N+](=O)[O-] -> CC(C)COc1cccc(Br)c1[N+](=O)[O-] + water, O", "heat_of_reaction_kj_per_mol": -92, "delta_g_kj_per_mol": -86}
{"reaction": "CC(C)COc1cccc(Br)c1 + chlorine, ClCl -> CC(CCl)COc1cccc(Br)c1 + hydrogen chloride, Cl", "heat_of_reaction_kj_per_mol": -120, "delta_g_kj_per_mol": -115}
{"reaction": "CC(C)COc1cccc(Br)c1 + hydrogen chloride, Cl -> CC(C)COc1cccc(Cl)c1 + hydrogen bromide, Br", "heat_of_reaction_kj_per_mol": 5, "delta_g_kj_per_mol": 4}
{"reaction": "CC(C)COc1cccc(Br)c1 + chlorine, ClCl -> CC(C)COc1cccc(Br)c1Cl + hydrogen chloride, Cl", "heat_of_reaction_kj_per_mol": -107, "delta_g_kj_per_mol": -104}